## Calculated heats of reaction (isolated molecules, 298.15 K, ±3 kJ/mol)

reaction: type, ΔH (kJ/mol), ΔG (kJ/mol)
CC(=O)Nc1cncc(C(F)(F)F)c1 + O[N+](=O)[O-] (nitric acid) ⇌ CC(=O)Nc1cnc([N+](=O)[O-])c(C(F)(F)F)c1 + O (water): nitration of the aromatic ring with nitric acid, -92, -86
CC(=O)Nc1cncc(C(N)=O)c1 + C (methane) ⇌ CC(=O)Nc1cncc(C)c1 + NC=O (formamide): exchange of groups with methane, 31, 18
CC(=O)Nc1cncc(C2CC2)c1 + C (methane) ⇌ CC (ethane) + O=CNc1cncc(C2CC2)c1: exchange of groups with methane, 33, 34
CC(=O)Nc1cncc(C=O)c1 + C (methane) ⇌ C=O (formaldehyde) + CC(=O)Nc1cncc(C)c1: exchange of groups with methane, 44, 37